# Calculated isomers of C11H21ClN2O (isolated molecules, 298.15 K, ±0.011 eV)

isomer: relative enthalpy (eV)
- C[C@@H]1NC[C@@H]2[C@@H](Cl)CCC[C@]2(N(C)C)O1: 0.000
- C[C@@H]1NC[C@@H]2[C@@H](Cl)CCC[C@@]2(N(C)C)O1: 0.377
- C[C@@H]1NC[C@@H]2[C@H](Cl)CCC[C@]2(N(C)C)O1: 0.192
- C[C@@H]1NC[C@@H]2[C@H](Cl)CCC[C@@]2(N(C)C)O1: 0.628